Computed acidities (isolated molecules, 298.15 K, ±0.5 kcal/mol)

O=C(O)CCC(=O)C(O)B(O)O

ion formed: atom | deprotonation enthalpy (kcal/mol)
O=C([O-])CCC(=O)C(O)B(O)O: O | 323.4
O=C(O)CCC(=O)[C-](O)B(O)O: C | 325.5
O=C(O)C[CH-]C(=O)C(O)B(O)O: C | 335.4
O=C(O)[CH-]CC(=O)C(O)B(O)O: C | 348.5
O=C(O)CCC(=O)C([O-])B(O)O: O | 348.8
O=C(O)CCC(=O)C(O)B([O-])O: O | 359.6

CC(=O)NC1CC(C(N)=O)C(=O)O1

CC(=O)NC1C[C-](C(N)=O)C(=O)O1: C | 337.8
CC(=O)NC1CC(C([NH-])=O)C(=O)O1: N | 339.7
CC(=O)[N-]C1CC(C(N)=O)C(=O)O1: N | 343.0
[CH2-]C(=O)NC1CC(C(N)=O)C(=O)O1: C | 361.7

CN(C)NC(=S)N[N+](=O)[O-]

CN(C)NC(=S)[N-][N+](=O)[O-]: N | 325.3
CN(C)[N-]C(=S)N[N+](=O)[O-]: N | 328.9

COC(=O)c1ccccc1C(=O)O

COC(=O)c1ccccc1C(=O)[O-]: O | 334.0

CN(CC#N)C(=O)CC=O

CN(CC#N)C(=O)[CH-]C=O: C | 333.9
CN([CH-]C#N)C(=O)CC=O: C | 350.2

C=CC1CCC(=O)C(CC)C1

C=CC1CCC(=O)[C-](CC)C1: C | 364.3
C=CC1C[CH-]C(=O)C(CC)C1: C | 365.8

Cc1cc(Cl)cc(COC2(C)SCC2(Cl)C(N)=O)c1Cl

Cc1cc(Cl)cc(COC2(C)SCC2(Cl)C([NH-])=O)c1Cl: N | 346.9